Reaction enthalpies from bond strengths (computed, gas phase, 298.15 K, bond dissociation enthalpies in kcal/mol, from a machine-learned potential, ±0.5 kcal/mol)

COC1CN(CO)CCO1 + BrBr (bromine) -> OCBr + COC1CN(Br)CCO1
Broken: C-N in COC1CN(CO)CCO1 82.1, Br-Br in BrBr (bromine) 46.0
Formed: C-Br in OCBr 68.7, N-Br in COC1CN(Br)CCO1 47.5
ΔH = 128.1 - 116.2 = 11.9 kcal/mol